Tautomers (calculated, gas phase, 298.15 K, ±2 kJ/mol)

tautomer A	tautomer B	ΔH (A to B) (kJ/mol)	ΔG (A to B) (kJ/mol)
C=CC(Br)OC(O)=CC#CC	C=CC(Br)OC(=O)CC#CC	-69	-72